## Bonds broken and formed (computed, isolated molecules, 298.15 K, bond dissociation enthalpies in kJ/mol, machine-learned potential, ±2 kJ/mol)

CNc1cccc(C2CC2)c1 + ClCl → Cl + CNc1cccc(C2CC2Cl)c1: ΔH -116 kJ/mol
  broken: H-C in CNc1cccc(C2CC2)c1 452, Cl-Cl in ClCl 242
  formed: H-Cl in Cl 431, C-Cl in CNc1cccc(C2CC2Cl)c1 379

CNc1cccc(Cl)c1 + S → SCNc1cccc(Cl)c1 + [H][H]: ΔH 49 kJ/mol
  broken: C-H in CNc1cccc(Cl)c1 384, S-H in S 380
  formed: C-S in SCNc1cccc(Cl)c1 280, H-H in [H][H] 435